**Bonds broken and formed (calculated, gas phase, 298.15 K, bond dissociation enthalpies in kJ/mol, ±2 kJ/mol)**

CC(N)CC(C)(C)C + O → CC(C)(C)O + CC(C)N
Broken: C-C in CC(N)CC(C)(C)C 354.3, O-H in O 496.4
Formed: C-O in CC(C)(C)O 402.1, C-H in CC(C)N 427.9
ΔH = 850.7 - 830.0 = 20.7 kJ/mol

C=C(COC=C[Si](C)(C)C)c1ccc(C#N)cc1 + ClCl → N#Cc1ccc(Cl)cc1 + C=C(Cl)COC=C[Si](C)(C)C
Broken: C-C in C=C(COC=C[Si](C)(C)C)c1ccc(C#N)cc1 483.7, Cl-Cl in ClCl 242.0
Formed: C-Cl in N#Cc1ccc(Cl)cc1 404.0, C-Cl in C=C(Cl)COC=C[Si](C)(C)C 399.5
ΔH = 725.7 - 803.5 = -77.8 kJ/mol